## Conformers, calculated (isolated molecules, atoms numbered as in the SMILES, hydrogens last, from a machine-learned potential, ±0.4 kJ/mol)

### CN[C@@H]([P@](CF)n1nnnc1C)S(N)(=O)=O

| conformer | shape | energy above the lowest (kJ/mol) |
| --- | --- | --- |
| 1 | C1-N2-C3-P4 -70°; N2-C3-P4-C5 -78°; C3-P4-C5-F6 173°; C3-P4-N7-N8 59°; N2-C3-S13-N14 154° | 0.00 |
| 2 | C1-N2-C3-P4 152°; N2-C3-P4-C5 -77°; C3-P4-C5-F6 -32°; C3-P4-N7-N8 59°; N2-C3-S13-N14 161° | 0.27 |
| 3 | C1-N2-C3-P4 146°; N2-C3-P4-C5 163°; C3-P4-C5-F6 171°; C3-P4-N7-N8 73°; N2-C3-S13-N14 -49°; hydrogen bond N14-H···N8 2.20 Å | 2.63 |
| 4 | C1-N2-C3-P4 157°; N2-C3-P4-C5 -77°; C3-P4-C5-F6 107°; C3-P4-N7-N8 59°; N2-C3-S13-N14 159° | 4.26 |

### CC(=O)Cc1cccc(CN[C@@H]2CCOC[C@@H]3NCOC[C@H]32)c1

| conformer | shape | energy above the lowest (kJ/mol) |
| --- | --- | --- |
| 1 | C1-C2-C4-C5 58°; C2-C4-C5-C6 67°; C8-C9-C10-N11 111°; C9-C10-N11-C12 -55°; C10-N11-C12-C13 -76°; C16 on C17 equatorial; C12 on C22 equatorial | 0.00 |
| 2 | C1-C2-C4-C5 168°; C2-C4-C5-C6 -113°; C8-C9-C10-N11 117°; C9-C10-N11-C12 -63°; C10-N11-C12-C13 66°; C16 on C17 equatorial; C12 on C22 equatorial | 2.43 |
| 3 | C1-C2-C4-C5 -79°; C2-C4-C5-C6 115°; C8-C9-C10-N11 116°; C9-C10-N11-C12 -55°; C10-N11-C12-C13 -81°; C16 on C17 equatorial; C12 on C22 equatorial | 3.07 |
| 4 | C1-C2-C4-C5 -175°; C2-C4-C5-C6 86°; C8-C9-C10-N11 109°; C9-C10-N11-C12 -173°; C10-N11-C12-C13 -78°; C16 on C17 equatorial; C12 on C22 equatorial | 5.13 |
| 5 | C1-C2-C4-C5 171°; C2-C4-C5-C6 69°; C8-C9-C10-N11 119°; C9-C10-N11-C12 -175°; C10-N11-C12-C13 -144°; C16 on C17 equatorial; C12 on C22 equatorial | 10.15 |

### CC(=O)Cc1cccc(CN[C@@H]2CCOC[C@H]3NCOC[C@@H]23)c1

| conformer | shape | energy above the lowest (kJ/mol) |
| --- | --- | --- |
| 1 | C1-C2-C4-C5 57°; C2-C4-C5-C6 78°; C8-C9-C10-N11 -133°; C9-C10-N11-C12 65°; C10-N11-C12-C13 -168°; C16 on C17 axial; C12 on C22 equatorial; hydrogen bond N11-H···O15 2.29 Å | 0.00 |
| 2 | C1-C2-C4-C5 75°; C2-C4-C5-C6 65°; C8-C9-C10-N11 134°; C9-C10-N11-C12 -67°; C10-N11-C12-C13 -65°; C16 on C17 axial; C12 on C22 equatorial | 0.80 |
| 3 | C1-C2-C4-C5 74°; C2-C4-C5-C6 68°; C8-C9-C10-N11 80°; C9-C10-N11-C12 175°; C10-N11-C12-C13 -64°; C16 on C17 axial; C12 on C22 equatorial | 5.87 |
| 4 | C1-C2-C4-C5 73°; C2-C4-C5-C6 69°; C8-C9-C10-N11 104°; C9-C10-N11-C12 173°; C10-N11-C12-C13 -63°; C16 on C17 axial; C12 on C22 equatorial; hydrogen bond N11-H···O15 2.30 Å | 6.79 |
| 5 | C1-C2-C4-C5 -168°; C2-C4-C5-C6 110°; C8-C9-C10-N11 -133°; C9-C10-N11-C12 178°; C10-N11-C12-C13 -64°; C16 on C17 axial; C12 on C22 equatorial | 9.17 |